**Geometry (calculated, isolated molecules, Å, at the energy minimum)**

25
C8H15ClO
H -1.998 2.579 -0.403
C -1.341 1.708 -0.294
H 1.375 0.863 -0.048
H 2.886 -2.330 -0.205
H 0.231 2.917 0.491
H 1.392 -1.765 -1.080
C 0.972 -2.971 0.740
H -0.447 -0.767 0.186
Cl -0.851 -0.603 2.484
H -0.038 -3.181 0.419
C 0.767 0.880 0.858
H 1.433 1.090 1.697
H -2.287 2.070 -2.711
H 1.981 -1.409 1.937
O -0.716 1.419 -1.529
H -1.122 0.952 -3.454
H -1.970 0.862 0.010
C 0.210 -0.521 1.019
H -2.319 0.346 -2.286
H 1.446 -3.764 1.297
C 1.281 -1.558 1.126
C -1.665 1.186 -2.542
C -0.277 1.986 0.744
C 1.828 -2.121 -0.158
H -0.773 2.133 1.704

Structure: COCCC[C@H](Cl)C1CC1

13
C4H5NO2S
N -0.180 -1.915 1.616
C 0.562 0.186 -1.230
C -0.381 -0.747 2.167
H -0.220 1.382 1.427
S -0.747 -0.137 -2.453
C 0.201 -0.315 0.122
H -1.716 0.460 -1.747
C -0.152 0.324 1.263
H 1.417 -0.378 -1.611
O 0.198 -1.643 0.301
H 0.848 1.939 -1.968
O 0.853 1.552 -1.089
H -0.682 -0.709 3.200

Structure: O[C@H](S)c1ccno1

25
C8H13NO3
H 0.062 3.452 1.910
H -0.807 -1.576 1.535
C 0.339 -0.777 -1.574
C -0.358 1.150 0.808
O 0.881 0.246 -1.915
H 1.579 0.172 0.817
C -0.030 -1.274 0.833
O -1.992 1.155 2.569
N -0.616 2.936 2.435
O 0.639 -1.977 -2.098
H 0.761 0.061 2.372
C 0.610 0.035 1.294
H 0.682 -2.092 0.733
H -1.435 -1.642 -0.802
C -0.706 -0.894 -0.494
H 2.601 -1.578 -2.650
H 1.793 -2.978 -3.411
C -1.088 1.738 1.999
H -2.276 0.289 0.349
C 1.677 -1.951 -3.084
C -1.332 0.460 -0.167
H -1.514 1.062 -1.054
H 1.393 -1.313 -3.916
H -1.067 3.370 3.219
H 0.207 1.927 0.295

Structure: COC(=O)[C@H]1CC[C@H](C(N)=O)C1

25
C8H13NO3
O 0.761 -0.880 -2.417
C -0.551 0.316 2.695
H 0.735 -2.206 -3.932
C 1.078 0.936 0.767
H -2.216 1.681 0.602
H -0.091 -1.387 1.609
C -0.270 1.197 1.492
C 0.625 -0.697 -1.100
N -0.355 -1.012 2.507
H -0.602 -1.628 3.259
H 1.600 0.071 1.169
C 0.573 -2.229 -2.862
H -0.436 -2.562 -2.632
H 1.732 1.797 0.892
C -0.621 1.433 -0.885
H -0.469 2.512 -0.929
O 0.385 -1.606 -0.335
H -0.286 2.214 1.877
O -0.948 0.780 3.750
C -1.349 1.055 0.401
C 0.754 0.755 -0.724
H 1.497 1.202 -1.380
H -1.690 0.021 0.344
H -1.141 1.129 -1.793
H 1.287 -2.889 -2.377

Structure: COC(=O)[C@H]1CC[C@@H](C(N)=O)C1

23
C11H10F2
C 1.775 1.632 -1.439
H -1.256 -3.617 -0.057
H 3.708 0.695 -1.091
C 2.210 -0.582 -0.351
H -3.001 2.649 1.600
H 0.261 1.029 0.634
H 0.762 1.314 -1.672
H -1.307 2.481 0.894
H -2.849 -1.904 0.736
C -2.218 2.005 1.229
C -0.928 -2.595 0.073
H 2.948 -1.335 -0.097
H -3.339 0.270 1.519
C -0.088 0.026 0.433
C -1.825 -1.630 0.520
C -1.418 -0.308 0.706
C 0.814 -0.925 -0.042
C -2.393 0.680 1.187
H 1.086 -2.997 -0.546
F 1.693 2.663 -0.542
C 0.386 -2.249 -0.201
F 2.327 2.153 -2.567
C 2.650 0.543 -0.925

Structure: C=Cc1cccc(/C=C\C(F)F)c1

27
C11H11F3O2
C -1.182 -2.433 0.105
H 3.735 2.737 1.705
F -1.884 -4.406 -0.977
C -1.233 -3.934 0.096
H 0.552 -2.247 -1.154
C -1.460 1.767 -1.628
H -2.209 -2.073 0.154
H -0.974 -2.205 -2.024
C 2.816 2.992 2.230
H 2.607 4.042 2.039
C -0.468 -1.865 -1.121
C 1.693 2.151 1.708
H -2.233 2.333 -2.127
C -0.453 -0.362 -1.079
C -1.451 0.380 -1.711
F -0.008 -4.478 0.077
C 0.537 0.305 -0.361
O 1.519 2.386 0.376
C -0.478 2.433 -0.904
C 0.508 1.688 -0.279
H 2.932 2.818 3.294
H -0.678 -2.128 1.022
H -2.218 -0.133 -2.275
O 1.028 1.381 2.343
H 1.321 -0.247 0.138
F -1.859 -4.411 1.177
H -0.461 3.510 -0.827

Structure: CC(=O)Oc1cccc(CCC(F)(F)F)c1